Computed forces (±0.2 kcal/mol/Å), one bond to hydrogen stretched or pressed. Atoms in the order of the SMILES, hydrogens last

molecule                     bond    relaxed length (Å)  length (Å)  force on H, away from its neighbour (kcal/mol/Å)  energy above the relaxed shape (kcal/mol)
C=CO[C@H](/C=C\C#N)C(F)(F)F  C2–H15  1.079               1.294       -98.2                                             12.9